Deprotonation enthalpies (calculated, isolated molecules, 298.15 K, ±0.6 kcal/mol):

C#Cc1cccc(OCC(C)C)c1:

{"ion_formed": "[C-]#Cc1cccc(OCC(C)C)c1", "atom": "C", "deprotonation_enthalpy_kcal_per_mol": 370.7}

CC(=O)Nc1cccc(CCC#N)c1:

{"ion_formed": "CC(=O)[N-]c1cccc(CCC#N)c1", "atom": "N", "deprotonation_enthalpy_kcal_per_mol": 342.4}
{"ion_formed": "[CH2-]C(=O)Nc1cccc(CCC#N)c1", "atom": "C", "deprotonation_enthalpy_kcal_per_mol": 361.7}
{"ion_formed": "CC(=O)Nc1cccc(C[CH-]C#N)c1", "atom": "C", "deprotonation_enthalpy_kcal_per_mol": 365.1}

COC(=O)CNCS(C)(=O)=O:

{"ion_formed": "COC(=O)[CH-]NCS(C)(=O)=O", "atom": "C", "deprotonation_enthalpy_kcal_per_mol": 356.8}
{"ion_formed": "COC(=O)C[N-]CS(C)(=O)=O", "atom": "N", "deprotonation_enthalpy_kcal_per_mol": 362.6}
{"ion_formed": "[CH2-]S(=O)(=O)CNCC(=O)OC", "atom": "C", "deprotonation_enthalpy_kcal_per_mol": 363.7}
{"ion_formed": "COC(=O)CN[CH-]S(C)(=O)=O", "atom": "C", "deprotonation_enthalpy_kcal_per_mol": 366.9}

C=CC(CO)OC(C)=O:

{"ion_formed": "C=CC(CO)OC([CH2-])=O", "atom": "C", "deprotonation_enthalpy_kcal_per_mol": 360.0}
{"ion_formed": "C=CC(C[O-])OC(C)=O", "atom": "O", "deprotonation_enthalpy_kcal_per_mol": 367.5}

CC(=O)c1cc2ccc(N)cc2o1:

{"ion_formed": "CC(=O)c1cc2ccc([NH-])cc2o1", "atom": "N", "deprotonation_enthalpy_kcal_per_mol": 351.4}
{"ion_formed": "[CH2-]C(=O)c1cc2ccc(N)cc2o1", "atom": "C", "deprotonation_enthalpy_kcal_per_mol": 360.0}

NC(=O)CNC(=O)OC[N+](=O)[O-]:

{"ion_formed": "NC(=O)CNC(=O)O[CH-][N+](=O)[O-]", "atom": "C", "deprotonation_enthalpy_kcal_per_mol": 336.7}
{"ion_formed": "NC(=O)C[N-]C(=O)OC[N+](=O)[O-]", "atom": "N", "deprotonation_enthalpy_kcal_per_mol": 336.8}
{"ion_formed": "[NH-]C(=O)CNC(=O)OC[N+](=O)[O-]", "atom": "N", "deprotonation_enthalpy_kcal_per_mol": 342.8}
{"ion_formed": "NC(=O)[CH-]NC(=O)OC[N+](=O)[O-]", "atom": "C", "deprotonation_enthalpy_kcal_per_mol": 356.5}